## Conformers of CC(=O)OC/C=C/c1cccc(F)c1 (calculated, isolated molecules, atoms numbered as in the SMILES, hydrogens last, from a machine-learned potential, ±0.1 kcal/mol)

conformer: shape, energy above the lowest (kcal/mol)
1: C1-C2-O4-C5 -179°; C2-O4-C5-C6 78°; O4-C5-C6-C7 114°; C6-C7-C8-C9 -7°, 0.00
2: C1-C2-O4-C5 180°; C2-O4-C5-C6 176°; O4-C5-C6-C7 124°; C6-C7-C8-C9 171°, 0.31
3: C1-C2-O4-C5 -179°; C2-O4-C5-C6 178°; O4-C5-C6-C7 122°; C6-C7-C8-C9 -175°, 0.32